## Enthalpies of homolysis of CC=C=CN, computed (isolated molecules, 298.15 K, machine-learned potential, ±1.7 kJ/mol)

bond,radicals formed,enthalpy of homolysis (kJ/mol)
C-C,[CH3] + [CH]=C=CN,313.5
C-N,[CH]=C=CC + [NH2],321.1
C-H,[CH2]C=C=CN + [H],370.0
C-H,C[C]=C=CN + [H],348.0
C-H,CC=C=[C]N + [H],376.0
N-H,CC=C=C[NH] + [H],365.2